# Computed bond dissociation enthalpies of CCNC(=O)CCl (gas phase, 298.15 K, machine-learned potential, ±0.019 eV)

bond: radicals formed; bond dissociation enthalpy (eV)
N-H: CC[N]C(=O)CCl + [H]; 4.764
C-H: [CH2]CNC(=O)CCl + [H]; 4.437
C-N: [CH2]C + [NH]C(=O)CCl; 4.295
C-N: CC[NH] + O=[C]CCl; 4.290
C-H: CCNC(=O)[CH]Cl + [H]; 4.051
C-H: C[CH]NC(=O)CCl + [H]; 4.032
C-C: CCN[C]=O + [CH2]Cl; 3.720
C-C: [CH3] + [CH2]NC(=O)CCl; 3.638
C-Cl: [CH2]C(=O)NCC + [Cl]; 3.494